Geometry and vibrations, computed (isolated molecules, Å, at the energy minimum)

**C=C(CO/C=C/Cl)Cc1ccccc1, C12H13ClO**

27
C12H13ClO
C 2.851 -1.242 -0.182
C 1.593 -0.971 0.167
C 0.445 -1.523 -0.617
O -0.424 -2.201 0.289
C -1.562 -2.692 -0.245
C -1.944 -2.608 -1.521
Cl -3.446 -3.304 -2.016
C 1.239 -0.069 1.321
C 0.402 1.107 0.880
C 1.000 2.192 0.239
C 0.234 3.263 -0.205
C -1.145 3.259 -0.020
C -1.750 2.180 0.614
C -0.979 1.112 1.061
H 3.075 -1.900 -1.010
H 3.686 -0.808 0.351
H 0.792 -2.219 -1.384
H -0.112 -0.712 -1.096
H -2.172 -3.192 0.493
H -1.391 -2.131 -2.311
H 2.158 0.278 1.792
H 0.683 -0.646 2.061
H 2.072 2.194 0.088
H 0.712 4.100 -0.694
H -1.742 4.091 -0.366
H -2.821 2.169 0.761
H -1.452 0.270 1.551

Frequencies (harmonic, cm-1): 17, 25, 54, 87, 96, 113, 165, 200, 260, 292, 322, 332, 399, 410, 439, 499, 502, 594, 628, 632, 711, 720, 758, 763, 842, 860, 874, 909, 928, 935, 942, 947, 988, 999, 1006, 1009, 1019, 1050, 1054, 1100, 1171, 1191, 1198, 1217, 1229, 1262, 1280, 1322, 1325, 1340, 1343, 1364, 1407, 1462, 1482, 1491, 1509, 1532, 1633, 1653, 1674, 1708, 3009, 3052, 3066, 3102, 3144, 3169, 3175, 3187, 3196, 3208, 3216, 3233, 3253
Zero-point energy: 575.9 kJ/mol
Entropy at 298.15 K (vibrations below 60 cm^-1 counted as 60): 491.6 J/(mol K)
Rotational constants (GHz): 0.805, 0.333, 0.259

**C=C(CO/C=C\Cl)Cc1ccccc1, C12H13ClO**

27
C12H13ClO
C 0.567 1.374 2.910
C 0.073 0.917 1.759
C -0.632 -0.401 1.694
O -1.859 -0.208 0.985
C -2.492 -1.350 0.650
C -3.460 -1.391 -0.265
Cl -3.959 0.006 -1.136
C 0.216 1.654 0.452
C 0.854 0.798 -0.616
C 0.083 0.205 -1.614
C 0.673 -0.616 -2.571
C 2.042 -0.852 -2.541
C 2.821 -0.263 -1.548
C 2.228 0.553 -0.592
H 0.427 0.833 3.836
H 1.121 2.301 2.952
H -0.020 -1.123 1.146
H -0.835 -0.787 2.695
H -2.200 -2.256 1.168
H -3.980 -2.303 -0.498
H 0.807 2.555 0.618
H -0.775 1.961 0.114
H -0.985 0.382 -1.635
H 0.061 -1.069 -3.339
H 2.501 -1.487 -3.285
H 3.887 -0.438 -1.521
H 2.834 1.006 0.183

Frequencies (harmonic, cm-1): 24, 28, 40, 66, 86, 99, 138, 195, 248, 276, 357, 398, 412, 425, 465, 496, 527, 612, 628, 670, 711, 714, 726, 759, 807, 842, 863, 873, 888, 926, 937, 947, 991, 998, 1006, 1019, 1041, 1050, 1053, 1101, 1150, 1171, 1194, 1199, 1229, 1261, 1272, 1322, 1324, 1340, 1365, 1368, 1405, 1461, 1480, 1490, 1506, 1532, 1632, 1652, 1700, 1708, 3015, 3050, 3071, 3100, 3144, 3164, 3167, 3176, 3185, 3195, 3206, 3234, 3255
Zero-point energy: 575.2 kJ/mol
Entropy at 298.15 K (vibrations below 60 cm^-1 counted as 60): 494.0 J/(mol K)
Rotational constants (GHz): 0.759, 0.433, 0.316